**Conformers (calculated, isolated molecules, atoms numbered as in the SMILES, hydrogens last, machine-learned potential, ±0.4 kJ/mol)**

**COc1nc(C)c(N(C#N)[P@](C)CC(=O)O)c2nsnc12**

| conformer | shape | energy above the lowest (kJ/mol) |
| --- | --- | --- |
| 1 | C1-O2-C3-N4 1°; C5-C7-N8-C9 -63°; C7-N8-P11-C12 -140°; N8-P11-C13-C14 178°; P11-C13-C14-O15 -16° | 0.0 |
| 2 | C1-O2-C3-N4 0°; C5-C7-N8-C9 59°; C7-N8-P11-C12 -127°; N8-P11-C13-C14 -178°; P11-C13-C14-O15 -72° | 2.2 |
| 3 | C1-O2-C3-N4 0°; C5-C7-N8-C9 72°; C7-N8-P11-C12 -126°; N8-P11-C13-C14 -66°; P11-C13-C14-O15 -43° | 3.4 |
| 4 | C1-O2-C3-N4 0°; C5-C7-N8-C9 -127°; C7-N8-P11-C12 -159°; N8-P11-C13-C14 -80°; P11-C13-C14-O15 0° | 4.5 |
| 5 | C1-O2-C3-N4 0°; C5-C7-N8-C9 115°; C7-N8-P11-C12 -113°; N8-P11-C13-C14 179°; P11-C13-C14-O15 -16° | 6.7 |

**OCCO/C=C\CCl**

| conformer | shape | energy above the lowest (kJ/mol) |
| --- | --- | --- |
| 1 | H9-O1-C2-C3 -81°; O1-C2-C3-O4 64°; C2-C3-O4-C5 -89°; C3-O4-C5-C6 147°; C5-C6-C7-Cl8 -83° | 0.0 |
| 2 | H9-O1-C2-C3 68°; O1-C2-C3-O4 -61°; C2-C3-O4-C5 -74°; C3-O4-C5-C6 149°; C5-C6-C7-Cl8 -83° | 0.3 |
| 3 | H9-O1-C2-C3 56°; O1-C2-C3-O4 -64°; C2-C3-O4-C5 167°; C3-O4-C5-C6 170°; C5-C6-C7-Cl8 100° | 4.0 |
| 4 | H9-O1-C2-C3 56°; O1-C2-C3-O4 -63°; C2-C3-O4-C5 170°; C3-O4-C5-C6 162°; C5-C6-C7-Cl8 -115° | 4.4 |

**C#CC[C@H]1C(=O)N[C@H]1C(C)=O**

| conformer | shape | energy above the lowest (kJ/mol) |
| --- | --- | --- |
| 1 | C2-C3-C4-C5 178°; N7-C8-C9-C10 -168° | 0.0 |
| 2 | C2-C3-C4-C5 -45°; N7-C8-C9-C10 -17° | 4.4 |
| 3 | C2-C3-C4-C5 -177°; N7-C8-C9-C10 18° | 10.5 |
| 4 | C2-C3-C4-C5 77°; N7-C8-C9-C10 2° | 11.3 |

**N#CC1CN(C(=O)N[C@H]2CCCCC[C@@H]2C#Cc2ccccn2)C1**

| conformer | shape | energy above the lowest (kJ/mol) |
| --- | --- | --- |
| 1 | C4-N5-C6-O7 -150°; N5-C6-N8-C9 -170°; C6-N8-C9-C10 -76° | 0.0 |
| 2 | C4-N5-C6-O7 141°; N5-C6-N8-C9 156°; C6-N8-C9-C10 137° | 4.8 |
| 3 | C4-N5-C6-O7 -150°; N5-C6-N8-C9 -166°; C6-N8-C9-C10 -72° | 4.9 |
| 4 | C4-N5-C6-O7 -24°; N5-C6-N8-C9 -160°; C6-N8-C9-C10 -77° | 4.9 |
| 5 | C4-N5-C6-O7 25°; N5-C6-N8-C9 -163°; C6-N8-C9-C10 -65° | 11.0 |

**O[C@H](/C=C/OC(F)(F)F)c1ccc(Cl)cc1**

| conformer | shape | energy above the lowest (kJ/mol) |
| --- | --- | --- |
| 1 | H17-O1-C2-C3 171°; O1-C2-C3-C4 -2°; C3-C4-O5-C6 -179°; C4-O5-C6-F7 -59°; O1-C2-C10-C11 -120° | 0.0 |
| 2 | H17-O1-C2-C3 172°; O1-C2-C3-C4 -2°; C3-C4-O5-C6 165°; C4-O5-C6-F7 60°; O1-C2-C10-C11 54° | 0.2 |
| 3 | H17-O1-C2-C3 -177°; O1-C2-C3-C4 -130°; C3-C4-O5-C6 -174°; C4-O5-C6-F7 60°; O1-C2-C10-C11 -139° | 1.6 |
| 4 | H17-O1-C2-C3 -53°; O1-C2-C3-C4 119°; C3-C4-O5-C6 -156°; C4-O5-C6-F7 -60°; O1-C2-C10-C11 14° | 1.6 |

**N#CN1C[C@H](N)C[C@H](O[C@@](N)(CO)[N+](=O)[O-])C1**

| conformer | shape | energy above the lowest (kJ/mol) |
| --- | --- | --- |
| 1 | C4-C5-N6-H21 -172°; C7-C8-O9-C10 120°; C8-O9-C10-N11 -55°; O9-C10-N11-H26 168°; O9-C10-C12-O13 176°; hydrogen bond O13-H···O15 2.30 Å | 0.0 |
| 2 | C4-C5-N6-H21 172°; C7-C8-O9-C10 102°; C8-O9-C10-N11 -179°; O9-C10-N11-H26 -167°; O9-C10-C12-O13 71° | 3.8 |
| 3 | C4-C5-N6-H21 170°; C7-C8-O9-C10 119°; C8-O9-C10-N11 44°; O9-C10-N11-H26 -58°; O9-C10-C12-O13 -77° | 13.2 |
| 4 | C4-C5-N6-H21 -59°; C7-C8-O9-C10 167°; C8-O9-C10-N11 -168°; O9-C10-N11-H26 -44°; O9-C10-C12-O13 68°; hydrogen bond O13-H···O15 2.13 Å | 13.4 |
| 5 | C4-C5-N6-H21 162°; C7-C8-O9-C10 138°; C8-O9-C10-N11 47°; O9-C10-N11-H26 -159°; O9-C10-C12-O13 -70° | 16.7 |